Calculated bond lengths and angles (isolated molecules, atoms numbered as in the SMILES, hydrogens last)

C/N=C(\C[SiH3])C(F)(F)F:

bond: length (Å)
- C1-N2: 1.454
- N2=C3: 1.267
- C3-C4: 1.499
- C4-Si5: 1.890
- C3-C6: 1.518
- C6-F7: 1.318
- C6-F8: 1.344
- C6-F9: 1.343

angle: value (degrees)
- C1-N2-C3: 117.9
- N2-C3-C4: 128.5
- N2-C3-C6: 116.4
- C4-C3-C6: 115.1
- C3-C4-Si5: 114.2
- C3-C6-F7: 113.8
- C3-C6-F8: 110.2
- C3-C6-F9: 110.0
- F7-C6-F8: 108.0
- F7-C6-F9: 108.0
- F8-C6-F9: 106.6

CO[C@H](O)[C@H](O)CC(N)=O:

bond: length (Å)
- C1-O2: 1.418
- O2-C3: 1.399
- C3-O4: 1.393
- C3-C5: 1.531
- C5-O6: 1.412
- C5-C7: 1.532
- C7-C8: 1.510
- C8-N9: 1.350
- C8=O10: 1.226

angle: value (degrees)
- C1-O2-C3: 112.4
- O2-C3-O4: 113.3
- O2-C3-C5: 106.9
- O4-C3-C5: 112.7
- C3-C5-O6: 109.6
- C3-C5-C7: 115.3
- O6-C5-C7: 111.4
- C5-C7-C8: 114.7
- C7-C8-N9: 115.6
- C7-C8-O10: 123.5
- N9-C8-O10: 120.8

O=C(N[C@]12CSCN[C@H]1CCN2)C1CC1:

bond: length (Å)
- O1=C2: 1.229
- C2-N3: 1.352
- N3-C4: 1.462
- C4-C5: 1.527
- C5-S6: 1.803
- S6-C7: 1.861
- C7-N8: 1.433
- N8-C9: 1.450
- C9-C10: 1.528
- C10-C11: 1.524
- C11-N12: 1.473
- C2-C13: 1.486
- C13-C14: 1.510
- C14-C15: 1.489
- C9-C4: 1.572
- C15-C13: 1.510
- N12-C4: 1.459

angle: value (degrees)
- O1-C2-N3: 122.4
- O1-C2-C13: 122.0
- N3-C2-C13: 115.6
- C2-N3-C4: 123.7
- N3-C4-C5: 109.1
- N3-C4-C9: 110.6
- N3-C4-N12: 106.1
- C5-C4-C9: 112.1
- C5-C4-N12: 111.6
- C9-C4-N12: 107.2
- C4-C5-S6: 111.8
- C5-S6-C7: 97.1
- S6-C7-N8: 115.2
- C7-N8-C9: 116.7

C#COCC[C@](Cl)([C@H](C)CNN)n1nnc([C@@H](N)O)n1:

bond: length (Å)
- C1#C2: 1.203
- C2-O3: 1.302
- O3-C4: 1.448
- C4-C5: 1.512
- C5-C6: 1.532
- C6-Cl7: 1.807
- C6-C8: 1.536
- C8-C9: 1.528
- C8-C10: 1.540
- C10-N11: 1.457
- N11-N12: 1.430
- C6-N13: 1.462
- N13:N14: 1.324
- N14:N15: 1.307
- N15:C16: 1.352
- C16-C17: 1.495
- C17-N18: 1.435
- C17-O19: 1.422
- C16:N20: 1.320
- N20:N13: 1.328

angle: value (degrees)
- C1-C2-O3: 179.3
- C2-O3-C4: 113.3
- O3-C4-C5: 108.2
- C4-C5-C6: 114.4
- C5-C6-Cl7: 106.8
- C5-C6-C8: 114.2
- C5-C6-N13: 108.0
- Cl7-C6-C8: 110.0
- Cl7-C6-N13: 106.6
- C8-C6-N13: 110.8
- C6-C8-C9: 110.7
- C6-C8-C10: 115.2
- C9-C8-C10: 111.6
- C8-C10-N11: 109.8